Conformers (calculated, isolated molecules, atoms numbered as in the SMILES, hydrogens last, machine-learned potential, ±0.4 kJ/mol):

**C#Cc1nc(N(N)[C@H](CO)OC)n(C(F)(F)F)n1**

conformer,shape,ΔE (kJ/mol)
1,N4-C5-N6-N7 144°; C5-N6-N7-H20 140°; C5-N6-C8-C9 -140°; N6-C8-C9-O10 -67°; C8-C9-O10-H25 -59°,0.00
2,N4-C5-N6-N7 -142°; C5-N6-N7-H20 100°; C5-N6-C8-C9 -83°; N6-C8-C9-O10 -179°; C8-C9-O10-H25 53°,6.69
3,N4-C5-N6-N7 -146°; C5-N6-N7-H20 -137°; C5-N6-C8-C9 -75°; N6-C8-C9-O10 -54°; C8-C9-O10-H25 171°; hydrogen bond N7-H···O10 2.04 Å,6.82
4,N4-C5-N6-N7 -137°; C5-N6-N7-H20 101°; C5-N6-C8-C9 50°; N6-C8-C9-O10 -99°; C8-C9-O10-H25 60°; hydrogen bond O10-H···N4 1.91 Å,7.69
5,N4-C5-N6-N7 8°; C5-N6-N7-H20 75°; C5-N6-C8-C9 -172°; N6-C8-C9-O10 -78°; C8-C9-O10-H25 49°,8.48

**O=S(=O)(NC(F)(F)c1cc[nH]c1)c1ccncn1**

conformer,shape,ΔE (kJ/mol)
1,O1-S2-N4-C5 -41°; S2-N4-C5-F6 85°; N4-C5-C8-C9 -79°; O1-S2-C13-C14 -13°,0.00
2,O1-S2-N4-C5 42°; S2-N4-C5-F6 -91°; N4-C5-C8-C9 -95°; O1-S2-C13-C14 11°,2.52
3,O1-S2-N4-C5 -178°; S2-N4-C5-F6 83°; N4-C5-C8-C9 59°; O1-S2-C13-C14 110°,3.01
4,O1-S2-N4-C5 177°; S2-N4-C5-F6 -71°; N4-C5-C8-C9 65°; O1-S2-C13-C14 -117°,5.10

**CC(=O)CO/C=C/[N+](=O)[O-]**

conformer,shape,ΔE (kJ/mol)
1,C1-C2-C4-O5 -3°; C2-C4-O5-C6 178°; C4-O5-C6-C7 0°; C6-C7-N8-O9 179°,0.00
2,C1-C2-C4-O5 -29°; C2-C4-O5-C6 -74°; C4-O5-C6-C7 2°; C6-C7-N8-O9 -180°,0.33
3,C1-C2-C4-O5 -175°; C2-C4-O5-C6 -77°; C4-O5-C6-C7 0°; C6-C7-N8-O9 1°,4.43
4,C1-C2-C4-O5 -180°; C2-C4-O5-C6 180°; C4-O5-C6-C7 0°; C6-C7-N8-O9 -180°,7.22
5,C1-C2-C4-O5 8°; C2-C4-O5-C6 -164°; C4-O5-C6-C7 -171°; C6-C7-N8-O9 1°,8.00

**COC[C@H](C=O)/C=C/CC#N**

conformer,shape,ΔE (kJ/mol)
1,C1-O2-C3-C4 -180°; O2-C3-C4-C5 -173°; C3-C4-C5-O6 -4°; C3-C4-C7-C8 -124°; C7-C8-C9-C10 2°,0.00
2,C1-O2-C3-C4 179°; O2-C3-C4-C5 61°; C3-C4-C5-O6 -136°; C3-C4-C7-C8 -119°; C7-C8-C9-C10 -123°,1.08
3,C1-O2-C3-C4 -179°; O2-C3-C4-C5 -56°; C3-C4-C5-O6 -111°; C3-C4-C7-C8 -109°; C7-C8-C9-C10 -123°,2.65
4,C1-O2-C3-C4 -179°; O2-C3-C4-C5 60°; C3-C4-C5-O6 91°; C3-C4-C7-C8 -125°; C7-C8-C9-C10 -121°,3.14
5,C1-O2-C3-C4 179°; O2-C3-C4-C5 -56°; C3-C4-C5-O6 -85°; C3-C4-C7-C8 -104°; C7-C8-C9-C10 125°,4.05

**O=[N+]([O-])c1ccc([P@H]COC(F)(F)F)cc1**

conformer,shape,ΔE (kJ/mol)
1,O1-N2-C4-C5 179°; C6-C7-P8-C9 -102°; C7-P8-C9-O10 -54°; P8-C9-O10-C11 169°; C9-O10-C11-F12 177°,0.00
2,O1-N2-C4-C5 -178°; C6-C7-P8-C9 -97°; C7-P8-C9-O10 -51°; P8-C9-O10-C11 170°; C9-O10-C11-F12 59°,0.07
3,O1-N2-C4-C5 -1°; C6-C7-P8-C9 -100°; C7-P8-C9-O10 -55°; P8-C9-O10-C11 166°; C9-O10-C11-F12 177°,0.08
4,O1-N2-C4-C5 0°; C6-C7-P8-C9 82°; C7-P8-C9-O10 -49°; P8-C9-O10-C11 -106°; C9-O10-C11-F12 177°,4.08
5,O1-N2-C4-C5 180°; C6-C7-P8-C9 -82°; C7-P8-C9-O10 79°; P8-C9-O10-C11 -179°; C9-O10-C11-F12 60°,5.78

**CN(C)c1cc(C(=O)O)ccc1C(F)(F)F**

conformer,shape,ΔE (kJ/mol)
1,C1-N2-C4-C5 84°; C5-C6-C7-O8 1°; C6-C7-O9-H24 180°; C11-C12-C13-F14 116°,0.00
2,C1-N2-C4-C5 -85°; C5-C6-C7-O8 179°; C6-C7-O9-H24 180°; C11-C12-C13-F14 3°,0.64
3,C1-N2-C4-C5 64°; C5-C6-C7-O8 0°; C6-C7-O9-H24 180°; C11-C12-C13-F14 -119°,0.69
4,C1-N2-C4-C5 49°; C5-C6-C7-O8 179°; C6-C7-O9-H24 180°; C11-C12-C13-F14 -118°,0.74
5,C1-N2-C4-C5 -63°; C5-C6-C7-O8 180°; C6-C7-O9-H24 180°; C11-C12-C13-F14 0°,1.18